Computed electron affinities of radicals (isolated molecules, 298.15 K, machine-learned potential, ±0.02 eV)

| radical | anion | electron affinity (eV) |
| --- | --- | --- |
| N#C[C](O)CC1CCC1 | N#C[C-](O)CC1CCC1 | 1.093 |
| N#C[C](O)CCO | N#C[C-](O)CCO | 1.294 |
| N#C[C](O)CCC(=O)O | N#C[C-](O)CCC(=O)O | 1.529 |
| N#C[C](O)CC(F)(F)F | N#C[C-](O)CC(F)(F)F | 1.637 |
| N#CC(O)C[CH]C(=O)O | N#CC(O)C[CH-]C(=O)O | 2.684 |
| N#CC([O])CC1CCC1 | N#CC([O-])CC1CCC1 | 2.875 |
| N#CC(O)(S)[CH]C(=O)O | N#CC(O)(S)[CH-]C(=O)O | 3.219 |
| N#CC([O])CC(F)(F)F | N#CC([O-])CC(F)(F)F | 3.327 |
| N#CC([O])CCO | N#CC([O-])CCO | 3.417 |
| N#CC([O])(S)CC(=O)O | N#CC([O-])(S)CC(=O)O | 3.599 |
| N#CC(O)([S])CC(=O)O | N#CC(O)([S-])CC(=O)O | 3.603 |
| N#CC(O)CCC([O])=O | N#CC(O)CCC(=O)[O-] | 4.360 |
| N#CC(O)(S)CC([O])=O | N#CC(O)(S)CC(=O)[O-] | 4.711 |